**Computed conformers (isolated molecules, atoms numbered as in the SMILES, hydrogens last, ±0.004 eV)**

C[C@H]1CCC[C@H]([Si](C)(C)C)CC[C@@H]1SCc1ccccc1

| conformer | shape | energy above the lowest (eV) |
| --- | --- | --- |
| 1 | C5-C6-Si7-C8 54°; C12-C13-S14-C15 130°; C13-S14-C15-C16 -52°; S14-C15-C16-C17 -62° | 0.000 |
| 2 | C5-C6-Si7-C8 -64°; C12-C13-S14-C15 -50°; C13-S14-C15-C16 -63°; S14-C15-C16-C17 122° | 0.109 |
| 3 | C5-C6-Si7-C8 47°; C12-C13-S14-C15 60°; C13-S14-C15-C16 55°; S14-C15-C16-C17 -125° | 0.122 |
| 4 | C5-C6-Si7-C8 49°; C12-C13-S14-C15 158°; C13-S14-C15-C16 -56°; S14-C15-C16-C17 121° | 0.138 |

C[C@H]1CCC[C@@H]([Si](C)(C)C)CC[C@H]1SCc1ccccc1

| conformer | shape | energy above the lowest (eV) |
| --- | --- | --- |
| 1 | C5-C6-Si7-C8 175°; C12-C13-S14-C15 -151°; C13-S14-C15-C16 56°; S14-C15-C16-C17 63° | 0.000 |
| 2 | C5-C6-Si7-C8 66°; C12-C13-S14-C15 -67°; C13-S14-C15-C16 -53°; S14-C15-C16-C17 -63° | 0.109 |
| 3 | C5-C6-Si7-C8 -178°; C12-C13-S14-C15 -64°; C13-S14-C15-C16 -51°; S14-C15-C16-C17 -55° | 0.141 |
| 4 | C5-C6-Si7-C8 174°; C12-C13-S14-C15 -68°; C13-S14-C15-C16 -56°; S14-C15-C16-C17 -62° | 0.160 |
| 5 | C5-C6-Si7-C8 -156°; C12-C13-S14-C15 -132°; C13-S14-C15-C16 53°; S14-C15-C16-C17 -124° | 0.183 |

C[C@H]1CCC[C@H]([Si](C)(C)CO)[C@H]2NCN[C@H]21

| conformer | shape | energy above the lowest (eV) |
| --- | --- | --- |
| 1 | C5-C6-Si7-C8 61°; C6-Si7-C10-O11 65°; Si7-C10-O11-H36 -63°; hydrogen bond O11-H···N13 1.87 Å | 0.000 |
| 2 | C5-C6-Si7-C8 76°; C6-Si7-C10-O11 -52°; Si7-C10-O11-H36 70°; hydrogen bond O11-H···N13 1.93 Å | 0.032 |
| 3 | C5-C6-Si7-C8 40°; C6-Si7-C10-O11 -36°; Si7-C10-O11-H36 -173° | 0.156 |
| 4 | C5-C6-Si7-C8 48°; C6-Si7-C10-O11 80°; Si7-C10-O11-H36 -48°; hydrogen bond O11-H···N13 1.93 Å | 0.182 |
| 5 | C5-C6-Si7-C8 66°; C6-Si7-C10-O11 -173°; Si7-C10-O11-H36 -177° | 0.211 |

C[C@H]1CCC[C@H]([Si](C)(C)CO)[C@@H]2NCN[C@@H]21

| conformer | shape | energy above the lowest (eV) |
| --- | --- | --- |
| 1 | C5-C6-Si7-C8 58°; C6-Si7-C10-O11 -71°; Si7-C10-O11-H36 53°; hydrogen bond O11-H···N13 1.91 Å | 0.000 |
| 2 | C5-C6-Si7-C8 170°; C6-Si7-C10-O11 35°; Si7-C10-O11-H36 -63°; hydrogen bond O11-H···N13 2.01 Å | 0.085 |
| 3 | C5-C6-Si7-C8 57°; C6-Si7-C10-O11 39°; Si7-C10-O11-H36 176°; hydrogen bond N13-H···O11 2.28 Å | 0.114 |
| 4 | C5-C6-Si7-C8 79°; C6-Si7-C10-O11 73°; Si7-C10-O11-H36 173°; hydrogen bond N13-H···O11 2.21 Å | 0.130 |
| 5 | C5-C6-Si7-C8 -45°; C6-Si7-C10-O11 -56°; Si7-C10-O11-H36 -62° | 0.173 |

C[C@H]1CCC[C@]1(Br)[P@](C)CCCO

| conformer | shape | energy above the lowest (eV) |
| --- | --- | --- |
| 1 | C5-C6-P8-C9 161°; C6-P8-C10-C11 173°; P8-C10-C11-C12 61°; C10-C11-C12-O13 -75°; C11-C12-O13-H33 72° | 0.000 |
| 2 | C5-C6-P8-C9 160°; C6-P8-C10-C11 -89°; P8-C10-C11-C12 -54°; C10-C11-C12-O13 78°; C11-C12-O13-H33 -67° | 0.017 |
| 3 | C5-C6-P8-C9 161°; C6-P8-C10-C11 174°; P8-C10-C11-C12 173°; C10-C11-C12-O13 -61°; C11-C12-O13-H33 -67° | 0.045 |
| 4 | C5-C6-P8-C9 42°; C6-P8-C10-C11 171°; P8-C10-C11-C12 60°; C10-C11-C12-O13 -77°; C11-C12-O13-H33 71° | 0.049 |
| 5 | C5-C6-P8-C9 162°; C6-P8-C10-C11 176°; P8-C10-C11-C12 176°; C10-C11-C12-O13 178°; C11-C12-O13-H33 63° | 0.056 |

C[C@H]1CCC[C@@]1(Br)[P@](C)CCCO

| conformer | shape | energy above the lowest (eV) |
| --- | --- | --- |
| 1 | C5-C6-P8-C9 -64°; C6-P8-C10-C11 -85°; P8-C10-C11-C12 -69°; C10-C11-C12-O13 73°; C11-C12-O13-H33 -58° | 0.000 |
| 2 | C5-C6-P8-C9 -57°; C6-P8-C10-C11 -174°; P8-C10-C11-C12 63°; C10-C11-C12-O13 -79°; C11-C12-O13-H33 61° | 0.025 |
| 3 | C5-C6-P8-C9 -58°; C6-P8-C10-C11 -69°; P8-C10-C11-C12 -177°; C10-C11-C12-O13 -58°; C11-C12-O13-H33 -56° | 0.043 |
| 4 | C5-C6-P8-C9 -70°; C6-P8-C10-C11 -177°; P8-C10-C11-C12 69°; C10-C11-C12-O13 178°; C11-C12-O13-H33 177° | 0.059 |
| 5 | C5-C6-P8-C9 -65°; C6-P8-C10-C11 -157°; P8-C10-C11-C12 -57°; C10-C11-C12-O13 81°; C11-C12-O13-H33 -31° | 0.093 |